**Calculated conformers (isolated molecules, atoms numbered as in the SMILES, hydrogens last, ±0.1 kcal/mol)**

CO[C@@H]1CCC[C@]2(N(C)C)NCC[C@]12N

conformer,shape,ΔE (kcal/mol)
1,C1-O2-C3-C4 -72°; C6-C7-N8-C9 -61°; C13-C14-N15-H37 -79°; O2 on C3 equatorial; N8 on C7 axial; N11 on C7 equatorial; C13 on C14 axial; N15 on C14 equatorial,0.00
2,C1-O2-C3-C4 -81°; C6-C7-N8-C9 78°; C13-C14-N15-H37 -36°; O2 on C3 equatorial; N8 on C7 axial; N11 on C7 equatorial; C13 on C14 axial; N15 on C14 equatorial,0.86
3,C1-O2-C3-C4 -68°; C6-C7-N8-C9 -49°; C13-C14-N15-H37 -30°; O2 on C3 axial; N8 on C7 equatorial; N11 on C7 axial; C13 on C14 equatorial; N15 on C14 axial; hydrogen bond N15-H···N8 2.16 Å,1.12
4,C1-O2-C3-C4 -81°; C6-C7-N8-C9 39°; C13-C14-N15-H37 57°,1.27
5,C1-O2-C3-C4 -130°; C6-C7-N8-C9 75°; C13-C14-N15-H37 113°; O2 on C3 equatorial; N8 on C7 axial; N11 on C7 equatorial; C13 on C14 axial; N15 on C14 equatorial; hydrogen bond N15-H···N8 2.22 Å,1.33

c1nc(CSC2CCCCCC2)co1

conformer,shape,ΔE (kcal/mol)
1,N2-C3-C4-S5 -85°; C3-C4-S5-C6 60°; C4-S5-C6-C7 -170°,0.00
2,N2-C3-C4-S5 70°; C3-C4-S5-C6 58°; C4-S5-C6-C7 -165°,0.49
3,N2-C3-C4-S5 -74°; C3-C4-S5-C6 -56°; C4-S5-C6-C7 -64°,0.57
4,N2-C3-C4-S5 -79°; C3-C4-S5-C6 67°; C4-S5-C6-C7 52°,0.70
5,N2-C3-C4-S5 71°; C3-C4-S5-C6 61°; C4-S5-C6-C7 59°,1.23

OC[C@@]12NCS[C@@H]1[C@@H](CC#Cc1ccccn1)C[C@@H]1CSCC[C@@H]12

conformer,shape,ΔE (kcal/mol)
1,H25-O1-C2-C3 -36°; O1-C2-C3-N4 51°; C7-C8-C9-C10 62°; hydrogen bond O1-H···N4 2.19 Å,0.00
2,H25-O1-C2-C3 -24°; O1-C2-C3-N4 41°; C7-C8-C9-C10 55°; hydrogen bond O1-H···N4 2.08 Å,0.57
3,H25-O1-C2-C3 -37°; O1-C2-C3-N4 51°; C7-C8-C9-C10 -176°; hydrogen bond O1-H···N4 2.20 Å,0.79
4,H25-O1-C2-C3 -36°; O1-C2-C3-N4 51°; C7-C8-C9-C10 58°; hydrogen bond O1-H···N4 2.15 Å,1.22
5,H25-O1-C2-C3 -34°; O1-C2-C3-N4 45°; C7-C8-C9-C10 -62°; hydrogen bond O1-H···N4 2.09 Å,1.41

OC[C@@]12NCS[C@@H]1[C@@H](CC#Cc1ccccn1)C[C@H]1CSCC[C@@H]12

conformer,shape,ΔE (kcal/mol)
1,H25-O1-C2-C3 72°; O1-C2-C3-N4 170°; C7-C8-C9-C10 53°; hydrogen bond O1-H···N17 2.03 Å,0.00
2,H25-O1-C2-C3 -70°; O1-C2-C3-N4 -176°; C7-C8-C9-C10 63°; C2 on C3 equatorial; N4 on C3 axial; S6 on C7 equatorial; C9 on C8 equatorial; C20 on C19 equatorial; C23 on C24 equatorial; C18 on C19 equatorial; C3 on C24 equatorial,2.01
3,H25-O1-C2-C3 -168°; O1-C2-C3-N4 41°; C7-C8-C9-C10 -177°; C2 on C3 equatorial; N4 on C3 axial; S6 on C7 equatorial; C9 on C8 equatorial; C20 on C19 equatorial; C23 on C24 equatorial; C18 on C19 equatorial; C3 on C24 equatorial,2.14
4,H25-O1-C2-C3 -23°; O1-C2-C3-N4 39°; C7-C8-C9-C10 64°; hydrogen bond O1-H···N4 2.05 Å,3.28
5,H25-O1-C2-C3 95°; O1-C2-C3-N4 -173°; C7-C8-C9-C10 -175°,4.43

CC(C)(C)/C=C/[C@@H]1C[C@@H]1Oc1ccccc1

conformer,shape,ΔE (kcal/mol)
1,C1-C2-C5-C6 -2°; C5-C6-C7-C8 -152°; C8-C9-O10-C11 -146°; C9-O10-C11-C12 -5°,0.00
2,C1-C2-C5-C6 -5°; C5-C6-C7-C8 -156°; C8-C9-O10-C11 -147°; C9-O10-C11-C12 0°,0.01
3,C1-C2-C5-C6 1°; C5-C6-C7-C8 -142°; C8-C9-O10-C11 81°; C9-O10-C11-C12 178°,1.37
4,C1-C2-C5-C6 119°; C5-C6-C7-C8 -147°; C8-C9-O10-C11 82°; C9-O10-C11-C12 179°,1.39

CC(C)(C)/C=C/[C@@H]1C[C@H]1Oc1ccccc1

conformer,shape,ΔE (kcal/mol)
1,C1-C2-C5-C6 -1°; C5-C6-C7-C8 -153°; C8-C9-O10-C11 148°; C9-O10-C11-C12 -3°,0.00
2,C1-C2-C5-C6 124°; C5-C6-C7-C8 -148°; C8-C9-O10-C11 151°; C9-O10-C11-C12 176°,0.04
3,C1-C2-C5-C6 -1°; C5-C6-C7-C8 -13°; C8-C9-O10-C11 152°; C9-O10-C11-C12 -2°,0.79
4,C1-C2-C5-C6 -1°; C5-C6-C7-C8 84°; C8-C9-O10-C11 152°; C9-O10-C11-C12 -6°,1.34
5,C1-C2-C5-C6 -121°; C5-C6-C7-C8 -22°; C8-C9-O10-C11 -82°; C9-O10-C11-C12 2°,1.42